## Heats of reaction, computed (isolated molecules, 298.15 K, ±0.7 kcal/mol)

reaction: reaction enthalpy (kcal/mol), ΔG (kcal/mol)
- COc1ccc(-c2ccccc2)nc1 + ClCl → COc1ccc(-c2ccccc2)nc1Cl + Cl: -29.8, -29.1
- COc1ccc(-c2ccccc2)nc1 + O[N+](=O)[O-] → COc1ccc(-c2cccc([N+](=O)[O-])c2)nc1 + O: -31.3, -29.8
- COc1ccc(-c2ccccc2)nc1 + O[N+](=O)[O-] → COc1cnc(-c2ccccc2)cc1[N+](=O)[O-] + O: -23.3, -22.0
- COc1ccc(-c2ccccc2)nc1 + ClCl → COc1ccc(-c2ccc(Cl)cc2)nc1 + Cl: -29.7, -29.1
- COc1ccc(-c2ccccc2)nc1 + ClCl → ClCOc1ccc(-c2ccccc2)nc1 + Cl: -29.8, -29.0
- COc1ccc(Br)cn1 + O[N+](=O)[O-] → COc1ncc(Br)cc1[N+](=O)[O-] + O: -22.4, -21.1
- COc1ccc(Br)cn1 + ClCl → ClCOc1ccc(Br)cn1 + Cl: -29.1, -28.5
- COc1ccc(Br)cn1 + O[N+](=O)[O-] → COc1ccc(Br)c([N+](=O)[O-])n1 + O: -23.7, -22.6
- COc1ccc(Br)cn1 + Cl → COc1ccc(Cl)cn1 + Br: 1.3, 1.3
- COc1ccc(Br)cn1 + ClCl → COc1cc(Cl)c(Br)cn1 + Cl: -27.3, -26.8
- COc1ccc(Br)cn1 + ClCl → COc1ncc(Br)cc1Cl + Cl: -26.6, -26.1